## Heats of reaction (calculated, isolated molecules, 298.15 K, machine-learned potential, ±0.03 eV)

reaction                                                                                type                                                   reaction enthalpy (eV)
CS(=O)(=O)C=CC#N + bromine, BrBr -> CS(=O)(=O)C(Br)C(Br)C#N                             addition of bromine to the C=C bond                    -0.803
CS(=O)(=O)C=CC#N + hydrogen bromide, Br -> CS(=O)(=O)CC(Br)C#N                          addition of hydrogen bromide to the C=C bond           -0.625
CS(=O)(=O)C=CC#N + 1,3-butadiene, C=CC=C -> CS(=O)(=O)C1CC=CCC1C#N                      Diels-Alder reaction with 1,3-butadiene                -1.922
CS(=O)(=O)C=CC#N + methane, C -> C=CS(C)(=O)=O + acetonitrile, CC#N                     exchange of groups with methane                        -0.013
CS(=O)(=O)C=CC#N + hydrogen, [H][H] -> CS(=O)(=O)CCC#N                                  hydrogenation of the C=C bond                          -1.465
CS(=O)(=O)C=CC#N + hydrogen chloride, Cl -> CS(=O)(=O)C(Cl)CC#N                         addition of hydrogen chloride to the C=C bond          -0.605
CS(=O)(=O)C=CC#N + methane, C -> hydrogen cyanide, C#N + CC=CS(C)(=O)=O                 exchange of groups with methane                        0.163
CS(=O)(=O)C=CC#N + chlorine, ClCl -> N#CC=CS(=O)(=O)CCl + hydrogen chloride, Cl         chlorination of a saturated carbon                     -0.961
N#CCC(=O)NCC=O + hydroxylamine, NO -> N#CCC(=O)NCC=NO + water, O                        oxime formation                                        -0.560
N#CCC(=O)NCC=O + chlorine, ClCl -> N#CCC(=O)NC(Cl)C=O + hydrogen chloride, Cl           chlorination of a saturated carbon                     -1.188
N#CCC(=O)NCC=O + water, O -> N#CCC(=O)O + NCC=O                                         hydrolysis of the C(=O)-N bond                         0.398
N#CCC(=O)NCC=O + hydrogen peroxide, OO -> N#CCC(=O)NCC(=O)O + water, O                  oxidation of the C(=O)-H group with hydrogen peroxide  -3.812
N#CCC(=O)NCC=O + chlorine, ClCl -> N#CC(Cl)C(=O)NCC=O + hydrogen chloride, Cl           chlorination of a saturated carbon                     -0.874
N#CCC(=O)NCC=O + methylamine, CN -> CN=CCNC(=O)CC#N + water, O                          imine formation with methylamine                       -0.299
N#CCC(=O)NCC=O + methanol, CO -> COC(O)CNC(=O)CC#N                                      addition of methanol to the carbonyl group             -0.620
N#CCC(=O)NCC=O + water, O -> N#CCC(=O)NCC(O)O                                           hydration of the carbonyl group                        -0.412
N#CCc1ccn[nH]1 + methane, C -> acetonitrile, CC#N + Cc1ccn[nH]1                         exchange of groups with methane                        -0.049
N#CCc1ccn[nH]1 + nitric acid, O[N+](=O)[O-] -> N#CCc1cc([N+](=O)[O-])n[nH]1 + water, O  nitration of the aromatic ring with nitric acid        -1.108
N#CCc1ccn[nH]1 + chlorine, ClCl -> N#CC(Cl)c1ccn[nH]1 + hydrogen chloride, Cl           chlorination of a saturated carbon                     -0.944
N#CCc1ccn[nH]1 + methane, C -> hydrogen cyanide, C#N + CCc1ccn[nH]1                     exchange of groups with methane                        0.321
N#CCc1ccn[nH]1 + chlorine, ClCl -> N#CCc1[nH]ncc1Cl + hydrogen chloride, Cl             chlorination of the aromatic ring                      -1.145
N#CCc1ccn[nH]1 + water, O -> NC(=O)Cc1ccn[nH]1                                          addition of water to the C≡N bond                      -0.899
N#CCc1ccn[nH]1 + chlorine, ClCl -> N#CCc1cc(Cl)n[nH]1 + hydrogen chloride, Cl           chlorination of the aromatic ring                      -1.183
N#CCc1ccn[nH]1 + nitric acid, O[N+](=O)[O-] -> N#CCc1[nH]ncc1[N+](=O)[O-] + water, O    nitration of the aromatic ring with nitric acid        -1.252